## Calculated isomers (gas phase, 298.15 K, from a machine-learned potential, ±0.019 eV)

### C18H24N2O3

isomer,enthalpy above the lowest of these (eV)
CCO/C(=C/[C@]12CCCC[C@@H]1CCO2)c1cc(C(N)=O)ccn1,0.167
CCO/C(=C\[C@]12CCCC[C@@H]1CCO2)c1cc(C(N)=O)ccn1,0.071
CCO/C(=C/[C@]12CCCC[C@H]1CCO2)c1cc(C(N)=O)ccn1,0.059
CCO/C(=C\[C@]12CCCC[C@H]1CCO2)c1cc(C(N)=O)ccn1,0.000

### C7H12N2O3

isomer,enthalpy above the lowest of these (eV)
O=[N+]([O-])N1CCO[C@H](C2CC2)C1,5.932
O=[N+]([O-])[C@H]1CN(C2CC2)CCO1,5.654
CC(=O)C1CCN([N+](=O)[O-])CC1,4.604
CC(=O)N1CCC([N+](=O)[O-])CC1,3.611
CC(=O)NN1CCO[C@H](C=O)C1,2.913
CC(=O)ON1CCN(C=O)CC1,2.613
CC(=O)[C@H]1CN(C(N)=O)CCO1,1.280
CC(=O)N[C@H]1CN(C=O)CCO1,1.204
COC(=O)N1CCN(C=O)CC1,1.096
CC(=O)N1CCN(C(=O)O)CC1,0.461
NC(=O)N1CCC(C(=O)O)CC1,0.097
NC(=O)C1CCN(C(=O)O)CC1,0.000